Calculated heats of reaction (gas phase, 298.15 K, from a machine-learned potential, ±2 kJ/mol)

reaction: ΔH (kJ/mol)
CC(C)C(F)(F)F + chlorine, ClCl -> CC(C)(Cl)C(F)(F)F + hydrogen chloride, Cl: -115.9
CC(C)C(F)(F)F + methane, C -> ethane, CC + CCC(F)(F)F: 16.8
CC(C)C(F)(F)F + chlorine, ClCl -> CC(CCl)C(F)(F)F + hydrogen chloride, Cl: -110.3